Heats of reaction, computed (isolated molecules, 298.15 K, ±0.03 eV)

reaction,type,heat of reaction (eV),Gibbs energy of reaction (eV),log10 K
CC(C)(C)C(Cl)CCO -> C=CC(Cl)C(C)(C)C + O (water),loss of water,0.395,-0.090,1.5
CC(C)(C)C(Cl)CCO + C (methane) -> CCC(Cl)C(C)(C)C + CO (methanol),exchange of groups with methane,0.269,0.181,-3.1
CC(C)(C)C(Cl)CCO + ClCl (chlorine) -> CC(C)(C)C(Cl)CC(O)Cl + Cl (hydrogen chloride),chlorination of a saturated carbon,-1.497,-1.461,24.7
CC(C)(C)C(Cl)CCO -> CC(C)(C)C=CCO + Cl (hydrogen chloride),loss of hydrogen chloride,0.669,0.189,-3.2
C=NC(=O)Cc1ccc([N+](=O)[O-])cc1 + ClCl (chlorine) -> C=NC(=O)Cc1ccc([N+](=O)[O-])cc1Cl + Cl (hydrogen chloride),chlorination of the aromatic ring,-1.254,-1.207,20.4
C=NC(=O)Cc1ccc([N+](=O)[O-])cc1 + [H][H] (hydrogen) -> CNC(=O)Cc1ccc([N+](=O)[O-])cc1,hydrogenation of the C=N bond,-1.614,-1.256,21.2
C=NC(=O)Cc1ccc([N+](=O)[O-])cc1 + C (methane) -> C=NC=O + CCc1ccc([N+](=O)[O-])cc1,exchange of groups with methane,0.461,0.359,-6.1
C=NC(=O)Cc1ccc([N+](=O)[O-])cc1 + O[N+](=O)[O-] (nitric acid) -> C=NC(=O)Cc1ccc([N+](=O)[O-])c([N+](=O)[O-])c1 + O (water),nitration of the aromatic ring with nitric acid,-0.818,-0.738,12.5
CC(C)(C)c1ccc(N)o1 + ClCl (chlorine) -> CC(C)(CCl)c1ccc(N)o1 + Cl (hydrogen chloride),chlorination of a saturated carbon,-1.241,-1.217,20.6
CC(C)(C)c1ccc(N)o1 + ClCl (chlorine) -> CC(C)(C)c1oc(N)cc1Cl + Cl (hydrogen chloride),chlorination of the aromatic ring,-1.103,-1.069,18.1
CC(C)(C)c1ccc(N)o1 + ClCl (chlorine) -> CC(C)(C)c1cc(Cl)c(N)o1 + Cl (hydrogen chloride),chlorination of the aromatic ring,-1.198,-1.173,19.8
CC(C)(C)c1ccc(N)o1 + C (methane) -> CC(C)C (isobutane) + Cc1ccc(N)o1,exchange of groups with methane,0.202,0.115,-1.9
NNC1CNCS1 + ClCl (chlorine) -> NNC1SCNC1Cl + Cl (hydrogen chloride),chlorination of a saturated carbon,-1.340,-1.319,22.3
NNC1CNCS1 + OO (hydrogen peroxide) -> NNC1CNCS1=O + O (water),oxidation of the sulfur atom with hydrogen peroxide,-2.288,-2.201,37.2
NNC1CNCS1 + ClCl (chlorine) -> NNC1CNC(Cl)S1 + Cl (hydrogen chloride),chlorination of a saturated carbon,-1.409,-1.386,23.4